Geometry, calculated (isolated molecules, Å, at the energy minimum)

C[Si](C)(C)[C@@H](C(N)=O)[P@]([C@@H]1CC[C@](N)(F)CSC1)[C@H](O)F, C12H25F2N2O2PSSi

Rotational constants (GHz): 0.369, 0.160, 0.141

46
C[Si](C)(C)[C@@H](C(N)=O)[P@]([C@@H]1CC[C@](N)(F)CSC1)[C@H](O)F
H -2.491 3.023 -0.820
C -1.186 -0.265 2.224
P 0.011 1.247 0.119
C 3.144 -1.689 -2.231
N -0.516 -0.106 3.398
H 0.115 0.670 3.500
Si -3.061 1.027 0.541
H 0.452 3.182 1.541
C 1.084 2.380 1.157
C 1.806 -2.210 -2.737
H -4.168 -0.051 -1.361
O -1.659 -1.342 1.892
H 1.877 -2.318 -3.820
H -4.230 2.903 -0.564
H 1.634 -3.197 -2.307
H 2.958 0.431 0.443
H 4.263 -1.133 -0.537
H -2.432 0.005 -1.639
H -0.825 -1.395 -0.394
H -4.225 -0.349 2.230
C -4.348 0.661 1.839
H 4.148 -2.913 -3.486
F 3.418 -0.506 -2.957
H 2.374 0.594 -1.220
C 0.232 -1.394 -0.651
H -4.282 1.362 2.673
S 0.362 -1.178 -2.441
F 1.582 1.720 2.300
H -1.308 1.857 2.021
H 0.603 -2.391 -0.412
C -3.258 2.777 -0.085
C 3.208 -1.317 -0.754
C -1.349 0.971 1.376
N 4.131 -2.675 -2.504
H 2.558 2.350 -0.080
C 2.408 -0.072 -0.353
H -3.114 -1.199 -0.530
C -3.195 -0.170 -0.879
H -0.309 -0.948 3.907
O 2.123 2.985 0.495
H 5.051 -2.352 -2.236
H 2.918 -2.187 -0.164
H -5.351 0.744 1.417
H -3.195 3.501 0.729
C 0.987 -0.337 0.164
H 1.052 -0.694 1.195

COC[C@@H]1CC[C@@H](CO)C1, C8H16O2

Rotational constants (GHz): 4.577, 0.511, 0.478

26
COC[C@@H]1CC[C@@H](CO)C1
C 1.593 -0.100 -3.818
O 0.986 0.485 -2.691
H -0.735 1.790 1.495
H 0.752 1.395 2.368
H 1.728 0.423 0.316
H 0.869 -0.680 -4.400
C -1.632 -0.417 2.715
H 1.983 0.704 -4.434
H -2.450 0.205 2.331
C 0.094 1.075 1.560
H 1.045 1.955 -0.225
C -0.837 -0.809 0.336
H -1.921 -0.832 0.207
H 2.414 -0.762 -3.526
O -1.298 -0.041 4.042
H -0.310 -1.086 -2.375
H -0.477 -1.824 0.156
C 0.437 -0.490 -1.834
H 0.340 -0.970 2.152
C -0.191 0.194 -0.644
H -0.998 0.870 4.025
H 1.225 -1.177 -1.493
C 0.798 0.990 0.210
C -0.461 -0.339 1.759
H -1.999 -1.440 2.784
H -0.954 0.880 -1.017